Geometry and vibrations, calculated (gas phase, Å, at the energy minimum):

CS[C@]12CC[C@H](B(O)O)C[C@@H]1Cc1ncsc12, C11H16BNO2S2

33
CS[C@]12CC[C@H](B(O)O)C[C@@H]1Cc1ncsc12 C11H16BNO2S2
C 2.86 0.98 -0.45
H -1.23 -0.98 -2.04
C -0.63 -0.93 -1.13
H -1.20 -2.27 2.06
H 3.91 0.74 -0.29
H 2.61 0.81 -1.49
S 0.82 3.19 2.02
C 0.24 0.57 0.73
S 1.95 -0.13 0.65
H 0.88 5.46 1.06
O -0.86 -4.44 0.14
H 0.62 1.51 -2.08
N 0.31 4.03 -0.37
H -1.63 0.69 -0.21
C -0.61 0.47 -0.57
O -1.79 -3.60 -1.83
B -1.29 -3.36 -0.58
H -1.78 -4.53 -2.04
H -2.30 -1.55 0.03
H 2.69 2.02 -0.19
C 0.11 2.67 -0.34
H 0.10 -0.24 2.74
C 0.31 2.05 0.86
C -0.24 1.69 -1.43
H 0.38 -1.25 -1.38
H 0.39 -2.18 1.31
H -0.50 -4.20 0.99
C -1.25 -1.87 -0.07
H -1.07 2.02 -2.05
H -1.44 0.17 1.98
C -0.46 -0.27 1.80
C -0.60 -1.72 1.32
C 0.68 4.43 0.81

Harmonic vibrations (cm^-1): 22, 29, 47, 90, 110, 122, 175, 185, 192, 212, 252, 265, 289, 349, 354, 363, 393, 435, 450, 486, 514, 531, 536, 557, 573, 583, 607, 656, 666, 698, 742, 779, 804, 807, 835, 846, 878, 894, 962, 969, 975, 980, 994, 1016, 1025, 1036, 1065, 1093, 1115, 1131, 1150, 1162, 1173, 1210, 1246, 1263, 1275, 1284, 1304, 1309, 1343, 1354, 1359, 1373, 1376, 1396, 1400, 1410, 1429, 1430, 1472, 1484, 1488, 1491, 1502, 1504, 1536, 2979, 2987, 3016, 3031, 3040, 3046, 3054, 3058, 3084, 3093, 3105, 3139, 3141, 3227, 3855, 3882
Zero-point energy: 167.5 kcal/mol
Entropy at 298.15 K (vibrations below 60 cm^-1 counted as 60): 534.5 J/(mol K)
Rotational constants (GHz): 0.871, 0.228, 0.219

CS[C@]12CC[C@@H](B(O)O)C[C@H]1Cc1ncsc12, C11H16BNO2S2

33
CS[C@]12CC[C@@H](B(O)O)C[C@H]1Cc1ncsc12 C11H16BNO2S2
H -0.78 0.53 -1.70
S 0.58 -2.22 1.74
H 4.16 -0.51 -2.52
H 2.32 -2.69 3.24
C 2.08 -1.81 2.64
C 3.24 -0.66 -1.97
H -0.68 -1.83 -2.38
O -1.93 3.65 -0.95
H -0.61 2.52 1.42
H -2.43 0.87 0.84
H 1.06 0.79 2.01
H -0.57 0.23 2.33
C 0.13 0.51 1.53
H -0.06 -2.98 -1.19
C 1.23 -1.31 -1.47
C -1.45 0.14 -0.93
O -3.80 2.33 -1.11
C -0.80 -1.10 -0.30
H 1.95 -0.96 3.29
H -1.03 3.71 -0.63
H 0.27 2.00 -0.01
H -2.35 -0.19 -1.45
S 3.07 0.02 -0.38
B -2.51 2.45 -0.67
C -0.45 1.67 0.75
H -4.18 1.48 -0.89
C 1.49 -0.64 -0.32
C -0.13 -1.92 -1.44
N 2.22 -1.33 -2.42
C -1.76 1.27 0.06
H 2.91 -1.63 1.95
C 0.37 -0.73 0.67
H -1.56 -1.67 0.24

Harmonic vibrations (cm^-1): 23, 39, 62, 94, 106, 125, 157, 166, 185, 196, 239, 251, 265, 314, 354, 373, 409, 443, 462, 490, 504, 515, 538, 553, 578, 586, 630, 656, 662, 715, 741, 773, 791, 830, 840, 849, 889, 923, 931, 962, 975, 986, 1010, 1012, 1014, 1019, 1031, 1078, 1101, 1116, 1149, 1161, 1192, 1207, 1232, 1255, 1269, 1292, 1301, 1314, 1336, 1350, 1355, 1368, 1376, 1389, 1404, 1410, 1428, 1443, 1477, 1482, 1487, 1491, 1493, 1501, 1549, 2974, 2998, 3012, 3031, 3043, 3045, 3052, 3060, 3066, 3080, 3102, 3132, 3142, 3231, 3893, 3900
Zero-point energy: 167.3 kcal/mol
Entropy at 298.15 K (vibrations below 60 cm^-1 counted as 60): 538.6 J/(mol K)
Rotational constants (GHz): 0.586, 0.274, 0.244

CC(=O)C[C@H]1CC[C@H]1[C@H](CCc1cncc2nncnc12)[N+](=O)[O-], C16H19N5O3

43
CC(=O)C[C@H]1CC[C@H]1[C@H](CCc1cncc2nncnc12)[N+](=O)[O-] C16H19N5O3
H -0.68 -2.33 2.14
C 1.24 -1.58 -1.74
H -1.70 -1.21 4.13
C -5.03 0.30 2.22
C 1.37 -0.39 -2.65
H 5.61 0.55 -1.62
C -1.15 0.29 2.53
O 1.05 1.58 -0.27
H -5.19 -0.75 2.00
O -3.45 1.01 3.86
C -2.50 0.06 1.89
N 4.80 1.88 -2.96
N 3.76 2.22 -3.66
C 2.58 0.34 -2.71
C -0.05 -1.58 2.62
H 0.87 -2.05 2.94
O -1.03 1.32 -0.82
H -0.89 -0.91 -0.09
C -3.64 0.51 2.77
H -5.14 0.85 1.28
N 3.67 -0.01 -2.00
H -0.19 -0.33 4.41
H 0.31 -2.11 -1.99
C 0.06 -0.30 1.76
H 1.54 2.69 -4.95
C -0.85 -0.74 3.65
C 0.34 0.05 -3.44
H -1.05 1.33 2.82
H -0.61 -0.48 -3.44
C 1.49 1.82 -4.31
H 0.97 0.24 2.03
C 4.71 0.78 -2.16
H -2.59 0.60 0.94
N 0.02 0.93 -0.34
H -5.77 0.64 2.94
C 2.64 1.47 -3.55
H 2.16 -0.69 0.00
H 1.27 -2.17 0.32
H -2.66 -1.00 1.65
N 0.38 1.14 -4.27
C 1.25 -1.24 -0.25
C 0.04 -0.46 0.25
H 2.06 -2.26 -1.93

Harmonic vibrations (cm^-1): 14, 21, 30, 42, 45, 68, 82, 94, 105, 118, 123, 139, 152, 179, 188, 209, 243, 271, 314, 325, 337, 390, 413, 435, 446, 467, 478, 484, 503, 508, 549, 585, 597, 616, 670, 680, 692, 719, 726, 807, 822, 840, 845, 847, 868, 890, 900, 918, 921, 932, 949, 973, 975, 977, 983, 994, 1002, 1018, 1044, 1067, 1086, 1116, 1128, 1135, 1147, 1158, 1171, 1192, 1208, 1215, 1235, 1247, 1264, 1265, 1275, 1280, 1294, 1303, 1312, 1319, 1338, 1350, 1375, 1386, 1395, 1403, 1412, 1414, 1417, 1426, 1442, 1463, 1476, 1480, 1483, 1486, 1489, 1509, 1522, 1548, 1602, 1620, 1637, 1773, 3016, 3042, 3044, 3053, 3058, 3065, 3067, 3079, 3092, 3097, 3106, 3114, 3120, 3122, 3140, 3164, 3173, 3181, 3206
Zero-point energy: 216.4 kcal/mol
Entropy at 298.15 K (vibrations below 60 cm^-1 counted as 60): 650.2 J/(mol K)
Rotational constants (GHz): 0.539, 0.123, 0.113